Effects of one substituent, calculated (gas phase, 298.15 K, ±1.9 kJ/mol)

Bond dissociation enthalpy:

substituent	molecule	product	bond dissociation enthalpy (kJ/mol)
isopropyl	CC(C)CBS	CC(C)C[B]S + [H]	432.2
aminomethyl	NCCBS	NCC[B]S + [H]	433.0
isopropenyl	C=C(C)CBS	C=C(C)C[B]S + [H]	433.4
cyclopropyl	SBCC1CC1	S[B]CC1CC1 + [H]	433.9
carboxy	O=C(O)CBS	O=C(O)C[B]S + [H]	436.2

substituent	molecule	product	bond dissociation enthalpy (kJ/mol)
methylsulfonyl	CSCCC(C)S(C)(=O)=O	[CH2]C(CCSC)S(C)(=O)=O + [H]	420.5
aminomethyl	CSCCC(C)CN	[CH2]C(CN)CCSC + [H]	425.3
amino	CSCCC(C)N	[CH2]C(N)CCSC + [H]	426.9
methoxycarbonyl	COC(=O)C(C)CCSC	[CH2]C(CCSC)C(=O)OC + [H]	428.2
ethynyl	C#CC(C)CCSC	C#CC([CH2])CCSC + [H]	430.8

Deprotonation enthalpy:

substituent	molecule	product	deprotonation enthalpy (kJ/mol)
carbamoyl	CN(CC(C)(C)C)C(=O)CC(N)=O	CN(CC(C)(C)C)C(=O)[CH-]C(N)=O	1457.3
fluoromethyl	CN(CC(C)(C)C)C(=O)CCF	CN(CC(C)(C)C)C(=O)[CH-]CF	1518.3
chloro	CN(CC(C)(C)C)C(=O)CCl	CN(CC(C)(C)C)C(=O)[CH-]Cl	1527.3
aminomethyl	CN(CC(C)(C)C)C(=O)CCN	CN(CC(C)(C)C)C(=O)[CH-]CN	1545.8
methyl	CCC(=O)N(C)CC(C)(C)C	C[CH-]C(=O)N(C)CC(C)(C)C	1568.4